## Computed reaction thermochemistry (isolated molecules, 298.15 K, ±3 kJ/mol)

reaction	heat of reaction (kJ/mol)	ΔG (kJ/mol)
CP(C)c1cccnc1CNC1CCCC2CCC2S1 + chlorine, ClCl → CP(C)c1cccnc1CNC1CCCC2CC(Cl)C2S1 + hydrogen chloride, Cl	-113.6	-110.6
CP(C)c1cccnn1 + nitric acid, O[N+](=O)[O-] → CP(C)c1cc([N+](=O)[O-])cnn1 + water, O	-108.7	-102.9
CP(C)c1ccsc1 + chlorine, ClCl → CP(C)c1ccsc1Cl + hydrogen chloride, Cl	-104.9	-101.7
CP(C)c1cn[nH]c1 + nitric acid, O[N+](=O)[O-] → CP(C)c1cn[nH]c1[N+](=O)[O-] + water, O	-112.4	-103.9
CP(C)c1cn[nH]c1S + nitric acid, O[N+](=O)[O-] → CP(C)c1c([N+](=O)[O-])n[nH]c1S + water, O	-106.8	-98.4
CP(C)c1cn[nH]n1 + nitric acid, O[N+](=O)[O-] → CP(C)c1n[nH]nc1[N+](=O)[O-] + water, O	-100.9	-93.1